## Computed tautomers (isolated molecules, 298.15 K, from a machine-learned potential, ±2 kJ/mol)

{"tautomer_a": "CS(=O)(=O)C1=C(O)C(F)CC1", "tautomer_b": "CS(=O)(=O)C1CCC(F)C1=O", "delta_h_a_to_b_kj_per_mol": -7.6, "delta_g_a_to_b_kj_per_mol": -7.9}
{"tautomer_a": "CS(=O)(=O)C1CCC(F)=C1O", "tautomer_b": "CS(=O)(=O)C1CCC(F)C1=O", "delta_h_a_to_b_kj_per_mol": -29.1, "delta_g_a_to_b_kj_per_mol": -28.9}